Distorted molecules, calculated positions (pm) and forces (nN, ±0.014). Atoms in the order of the SMILES, hydrogens last

FC(F)[SiH2]OCc1ccco1

Energy above the relaxed shape: 1705 zJ

19
positions, forces
F -41.9 -312.2 86.8 -0.288 2.614 -1.191
C 8.6 -177.1 83.2 3.867 -9.185 6.403
F 127.2 -197.6 159.3 -1.727 1.859 -1.333
Si -109.8 -78.5 164.7 0.423 7.233 11.506
O -46.2 85.5 213.3 -1.532 -3.092 -6.279
C -39.9 174.0 63.5 -11.963 7.141 14.732
C 10.5 97.5 -32.0 -25.577 2.116 -14.885
C -48.6 90.2 -180.3 15.249 -2.107 7.063
C 71.4 39.5 -258.4 3.292 21.517 40.780
C 172.7 40.2 -151.7 2.773 -2.865 -6.927
O 122.7 85.7 -23.6 29.174 -7.169 -5.736
H 36.8 -154.7 -8.1 2.251 1.085 -7.395
H -124.3 -128.2 316.2 0.178 0.237 -2.993
H -233.6 -83.8 104.4 -2.781 0.197 -2.146
H 23.3 261.1 108.7 -2.106 -2.434 -2.136
H -170.1 197.5 60.7 6.926 -0.538 -0.653
H -138.9 80.6 -211.8 -9.219 -0.239 -2.332
H 57.4 -5.3 -324.3 -3.993 -19.079 -30.287
H 285.3 -5.3 -186.0 -4.952 2.707 3.808

C=C/C=C(\C(C)=O)C(=O)c1ccc(F)cc1

Energy above the relaxed shape: 231 zJ

27
positions, forces
C 209.9 -311.7 126.4 0.065 -0.022 -0.024
C 98.8 -244.8 160.6 -0.005 0.006 0.000
C 39.0 -149.9 68.8 -0.046 0.005 0.052
C -73.1 -76.4 86.6 0.005 0.021 0.027
C -157.2 -83.5 211.0 0.023 0.014 -0.036
C -236.9 38.5 248.7 0.015 0.053 -0.029
O -158.6 -183.1 280.4 -0.007 -0.035 0.028
C -123.7 8.6 -24.9 -0.109 -0.028 -0.186
O -243.7 16.6 -44.7 -0.099 -0.018 0.064
C -28.2 81.6 -113.4 -1.136 -0.838 0.700
C 96.7 125.4 -68.8 -6.445 -4.678 3.652
C 160.3 192.2 -158.8 17.571 6.755 5.478
C 135.8 227.2 -280.5 -4.588 0.515 -7.274
F 215.4 297.7 -361.7 0.275 -0.287 1.071
C 12.5 185.3 -327.9 -0.564 0.247 -1.319
C -69.8 113.2 -242.9 -0.058 -0.054 0.032
H 256.1 -382.1 194.0 -0.016 0.005 -0.008
H 256.4 -297.7 29.6 -0.024 0.009 0.029
H 51.6 -260.8 256.2 -0.002 -0.001 -0.003
H 92.1 -137.2 -25.0 0.029 -0.002 -0.045
H -328.7 40.4 190.3 -0.003 0.001 -0.013
H -260.8 32.9 354.4 -0.005 0.000 0.027
H -182.5 130.4 226.5 -0.012 -0.037 0.014
H 128.7 103.5 32.0 0.412 0.319 -0.312
H 275.7 235.6 -119.3 -5.076 -1.867 -1.890
H -17.1 209.8 -428.8 -0.197 -0.071 -0.044
H -167.5 80.7 -275.3 -0.002 -0.012 0.005

C/C(=C\C(C)C)C1CC1

Energy above the relaxed shape: 879 zJ

25
positions, forces
C 83.4 -91.1 152.7 0.175 0.693 20.096
C 21.9 7.3 88.1 -10.454 7.586 11.893
C 16.3 31.2 -31.5 5.047 -4.801 -13.296
C 88.7 -55.7 -137.3 0.717 1.248 -2.525
C 202.5 38.4 -219.9 -8.974 -2.149 2.088
C -13.6 -124.3 -239.4 8.943 -0.816 4.105
C -80.8 100.1 184.8 7.647 -2.834 -0.198
C -203.4 152.7 139.6 -3.268 4.962 -4.594
C -219.2 42.1 230.4 4.033 -3.893 -4.866
H 173.1 -39.1 239.5 -3.702 -1.186 -3.211
H 149.2 -138.5 110.4 10.080 -8.894 -8.172
H 39.2 -158.1 240.8 -0.084 2.359 -3.764
H -40.2 94.5 -81.4 -4.438 5.694 -2.364
H 148.1 -132.1 -89.4 -0.087 -0.622 0.133
H 239.8 -24.6 -294.8 2.034 -0.752 -1.182
H 130.4 110.5 -261.1 1.547 0.571 -0.220
H 253.4 72.0 -135.7 2.911 1.448 0.887
H -67.2 -193.5 -189.5 -3.447 -3.327 2.872
H 42.1 -180.8 -310.2 1.022 -0.423 -1.318
H -69.9 -59.1 -285.3 -4.837 5.651 -3.752
H -14.4 166.9 251.2 -2.296 -2.051 -1.038
H -237.9 140.2 35.5 0.546 -0.025 0.882
H -221.4 254.0 174.2 -0.658 -0.254 0.034
H -231.9 63.5 327.7 -1.979 -0.152 5.055
H -232.2 -56.7 175.9 -0.479 1.967 2.457

CC(C)/C(O)=C/C(=O)C[S@@](C)=O

Energy above the relaxed shape: 787 zJ

26
positions, forces
C 218.1 -159.8 209.1 0.333 10.034 11.249
C 78.8 -131.1 166.7 4.154 12.484 1.260
C 8.1 -249.2 158.4 -11.800 -3.933 1.457
C 98.6 -52.6 33.7 -6.086 -2.780 2.626
O 135.2 -136.5 -60.2 1.585 5.804 -5.495
C 30.8 68.5 21.6 2.213 0.956 -6.791
C 23.8 133.3 -113.1 3.761 -4.830 -1.592
O 77.9 72.1 -219.0 -2.494 2.568 5.475
C -39.6 267.8 -131.2 -1.767 -1.840 -9.418
S -225.5 265.6 -143.0 0.770 -4.344 10.422
C -243.0 112.8 -224.2 -0.677 -1.953 -6.648
O -254.6 213.0 17.1 0.399 3.247 -6.727
H 223.9 -193.0 317.4 0.095 -0.869 -2.539
H 285.7 -54.7 223.4 -3.124 -3.450 -0.703
H 272.2 -200.1 140.6 5.002 -5.858 -6.193
H 31.2 -36.7 233.1 1.544 -4.948 -1.715
H -12.2 -298.1 258.2 1.026 0.728 -1.548
H 36.3 -320.7 88.4 1.931 -1.828 -1.657
H -102.2 -225.3 122.5 2.840 -0.663 0.990
H 135.8 -65.4 -151.7 -0.734 -2.683 3.256
H -24.1 120.7 93.8 -0.479 0.320 2.254
H -14.9 342.3 -69.6 1.108 3.787 5.072
H -12.3 316.1 -234.9 -0.173 -2.246 2.466
H -347.6 88.8 -251.9 0.384 1.163 1.089
H -198.3 128.1 -329.2 -0.455 -0.317 2.129
H -203.7 16.5 -189.0 0.642 1.452 1.279